Geometry, calculated (isolated molecules, Å, at the energy minimum):

N#CCCC(O)(O)C=O, C5H7NO3

Rotational constants (GHz): 3.844, 0.785, 0.755

16
C5H7NO3
O -0.783 -1.089 2.789
H 1.109 0.840 0.693
C -0.510 -0.532 0.480
O -1.642 -0.643 -0.359
H 0.204 -2.075 1.338
C 0.829 0.421 -1.408
O 0.251 -1.692 0.449
H 0.007 0.234 -2.096
H -1.671 0.570 2.048
H -1.948 -1.553 -0.300
N 2.189 2.497 -2.240
C -1.030 -0.311 1.900
H -0.356 1.547 0.004
H 1.475 -0.455 -1.412
C 1.591 1.573 -1.885
C 0.287 0.666 -0.001

c1ncn([C@@H](Cc2ccc3c[nH]nc3n2)N[C@H]2CCCCCS2)n1, C16H21N7S

Rotational constants (GHz): 0.504, 0.107, 0.105

45
C16H21N7S
N 1.036 -0.909 2.669
C -2.799 3.138 1.806
H -4.833 3.329 1.160
H 6.665 -2.655 -1.752
H -0.079 -1.322 -2.665
C 3.837 -1.020 -1.354
C -1.446 2.121 -0.163
N -0.492 -1.844 1.285
H -2.099 -1.092 -0.742
C 1.743 -1.806 -1.662
C 5.802 -2.034 -1.593
H -2.775 4.098 2.323
H -2.182 2.460 2.404
C 0.252 -1.588 -1.660
C 4.436 -2.259 -1.720
H -0.464 2.062 0.318
C 0.070 -1.845 2.483
H 0.389 0.422 -0.933
H 1.540 -3.867 -2.297
H -4.660 2.764 2.813
N 4.753 -0.097 -1.025
H -5.555 1.007 1.361
N 0.161 -0.837 0.663
H -0.257 -2.512 -1.380
H -1.275 2.273 -1.231
C -4.487 1.227 1.361
H -4.011 0.525 2.048
C 2.248 -3.091 -2.045
N 5.911 -0.755 -1.185
C -2.141 0.778 0.022
H -2.991 3.609 -0.281
C 1.062 -0.297 1.497
H 6.764 -0.261 -0.995
H -0.230 -2.543 3.245
H 1.717 0.504 1.200
H -1.492 4.160 0.430
C -2.194 3.325 0.407
C -4.253 2.663 1.803
C -0.183 -0.477 -0.721
N 2.501 -0.788 -1.326
N -1.590 -0.226 -0.883
S -3.925 0.821 -0.311
C 3.592 -3.332 -2.081
H -2.052 0.465 1.070
H 3.984 -4.299 -2.363

C[Si](C)(C)c1ccncc1NS(=O)(=O)c1ncnc2ncccc12, C15H17N5O2SSi

Rotational constants (GHz): 0.381, 0.144, 0.131

41
C15H17N5O2SSi
C -1.079 -0.194 2.401
C 0.609 -2.272 2.112
O -2.004 0.953 -2.048
C -1.720 3.732 1.356
C -1.237 -2.782 -1.848
C 0.020 -4.745 0.056
C 0.121 4.439 0.233
C -0.954 -0.799 1.150
N -0.838 4.675 1.166
H 1.989 -3.373 -2.113
N 1.023 5.435 0.047
H 0.122 -5.440 -0.780
O 0.251 0.212 -1.307
H 1.881 -1.662 -1.674
H 2.663 6.041 -0.993
C -0.111 -1.899 0.970
H 1.296 -3.107 2.076
H 1.235 2.134 -2.037
H -2.226 -2.863 -1.399
C 1.799 -2.678 -1.293
C -0.858 2.296 -0.169
H -1.136 -3.588 -2.578
C 1.176 3.049 -1.469
N -0.408 -0.586 3.482
H 2.865 3.990 -2.375
H 0.810 -4.976 0.771
H 0.999 -1.904 4.194
C 0.440 -1.603 3.317
H -2.490 3.911 2.094
Si 0.107 -2.985 -0.575
H -1.184 -1.837 -2.384
H -2.652 0.066 0.329
H -0.938 -4.944 0.538
C 0.162 3.223 -0.496
N -1.783 2.528 0.725
S -1.050 0.721 -1.018
H -1.758 0.641 2.522
C 2.070 4.066 -1.647
N -1.738 -0.282 0.064
C 1.951 5.235 -0.859
H 2.576 -2.830 -0.542